Calculated isomers (gas phase, 298.15 K)

**C9H10N2 (±0.5 kcal/mol)**

{"isomer": "CC(C)c1cc(C#N)ccn1", "delta_h_relative_to_the_lowest_isomer_listed_kcal_per_mol": 0.0}
{"isomer": "CC(C)c1ccnc(C#N)c1", "delta_h_relative_to_the_lowest_isomer_listed_kcal_per_mol": 1.9}
{"isomer": "C=Cc1cnc(C2CC2)cn1", "delta_h_relative_to_the_lowest_isomer_listed_kcal_per_mol": 31.1}
{"isomer": "C#Cc1cnc(C(C)C)cn1", "delta_h_relative_to_the_lowest_isomer_listed_kcal_per_mol": 39.8}
{"isomer": "C#Cc1ccnc(N(C)C)c1", "delta_h_relative_to_the_lowest_isomer_listed_kcal_per_mol": 42.1}
{"isomer": "C#Cc1cc(N(C)C)ccn1", "delta_h_relative_to_the_lowest_isomer_listed_kcal_per_mol": 46.5}

**C8H17NO (±0.5 kcal/mol)**

{"isomer": "C/N=C(\\CC(C)(C)C)OC", "delta_h_relative_to_the_lowest_isomer_listed_kcal_per_mol": 0.0}
{"isomer": "CO[C@H]1CCCC[C@H](N)C1", "delta_h_relative_to_the_lowest_isomer_listed_kcal_per_mol": 3.1}

**C7H15NOS (±0.2 kcal/mol)**

{"isomer": "CO/C(CC(C)C)=N/CS", "delta_h_relative_to_the_lowest_isomer_listed_kcal_per_mol": 0.0}
{"isomer": "CO/C(CC(C)C)=N\\CS", "delta_h_relative_to_the_lowest_isomer_listed_kcal_per_mol": 4.5}

**C10H20S (±0.2 kcal/mol)**

{"isomer": "CS[C@H]1CCC[C@@H]1C(C)(C)C", "delta_h_relative_to_the_lowest_isomer_listed_kcal_per_mol": 0.0}
{"isomer": "CS[C@H]1CCC[C@H]1C(C)(C)C", "delta_h_relative_to_the_lowest_isomer_listed_kcal_per_mol": 3.5}

**C16H8F5N3 (±0.3 kcal/mol)**

{"isomer": "F/C(=C\\c1ccncc1C(F)(F)F)c1ncnc2cccc(F)c12", "delta_h_relative_to_the_lowest_isomer_listed_kcal_per_mol": 0.0}
{"isomer": "F/C(=C/c1ccncc1C(F)(F)F)c1ncnc2cccc(F)c12", "delta_h_relative_to_the_lowest_isomer_listed_kcal_per_mol": 1.2}

**C11H13N (±0.2 kcal/mol)**

{"isomer": "C=C[C@H]1N[C@H]1c1ccc(C)cc1", "delta_h_relative_to_the_lowest_isomer_listed_kcal_per_mol": 0.0}
{"isomer": "C=C[C@H]1N[C@@H]1c1ccc(C)cc1", "delta_h_relative_to_the_lowest_isomer_listed_kcal_per_mol": 0.1}

**C9H14Si (±0.2 kcal/mol)**

{"isomer": "C#CC[C@H]1C=CCC[C@@H]1[SiH3]", "delta_h_relative_to_the_lowest_isomer_listed_kcal_per_mol": 0.0}
{"isomer": "C#CC[C@H]1C=CCC[C@H]1[SiH3]", "delta_h_relative_to_the_lowest_isomer_listed_kcal_per_mol": 0.6}

**C6H7F2NO (±0.5 kcal/mol)**

{"isomer": "NC(=O)C1=C[C@H](C(F)F)C1", "delta_h_relative_to_the_lowest_isomer_listed_kcal_per_mol": 0.0}
{"isomer": "C#CCNC(=O)CC(F)F", "delta_h_relative_to_the_lowest_isomer_listed_kcal_per_mol": 13.4}
{"isomer": "C#CCN(C=O)CC(F)F", "delta_h_relative_to_the_lowest_isomer_listed_kcal_per_mol": 22.6}
{"isomer": "CC#C/C(CC(F)F)=N\\O", "delta_h_relative_to_the_lowest_isomer_listed_kcal_per_mol": 51.3}
{"isomer": "CC#CC/C(=N\\O)C(F)F", "delta_h_relative_to_the_lowest_isomer_listed_kcal_per_mol": 56.3}
{"isomer": "CC#C[C@H](CC(F)F)N=O", "delta_h_relative_to_the_lowest_isomer_listed_kcal_per_mol": 70.2}